Electron affinities of radicals (calculated, gas phase, 298.15 K, ±0.02 eV)

{"radical": "COC(=O)N([O])c1cc2ccccc2cn1", "anion": "COC(=O)N([O-])c1cc2ccccc2cn1", "electron_affinity_ev": 1.964}
{"radical": "COC(=O)C1(F)CC[N]C1", "anion": "COC(=O)C1(F)CC[N-]C1", "electron_affinity_ev": 1.095}
{"radical": "[C]#Cc1nc(C=C)cs1", "anion": "[C-]#Cc1nc(C=C)cs1", "electron_affinity_ev": 3.638}